Conformers, computed (isolated molecules, atoms numbered as in the SMILES, hydrogens last, ±0.1 kcal/mol)

Cc1ccc2nn(C)nc2c1[Si](C)(CC=O)CC=O

conformer,shape,ΔE (kcal/mol)
1,C10-C11-Si12-C13 -101°; C11-Si12-C14-C15 -169°; Si12-C14-C15-O16 -82°; C11-Si12-C17-C18 62°; Si12-C17-C18-O19 82°,0.00
2,C10-C11-Si12-C13 -161°; C11-Si12-C14-C15 -59°; Si12-C14-C15-O16 -97°; C11-Si12-C17-C18 -50°; Si12-C17-C18-O19 -87°,0.29
3,C10-C11-Si12-C13 -105°; C11-Si12-C14-C15 -47°; Si12-C14-C15-O16 104°; C11-Si12-C17-C18 180°; Si12-C17-C18-O19 -86°,0.61
4,C10-C11-Si12-C13 -169°; C11-Si12-C14-C15 63°; Si12-C14-C15-O16 8°; C11-Si12-C17-C18 -52°; Si12-C17-C18-O19 -93°,1.13
5,C10-C11-Si12-C13 -136°; C11-Si12-C14-C15 178°; Si12-C14-C15-O16 89°; C11-Si12-C17-C18 -55°; Si12-C17-C18-O19 -33°,1.58

COCC(C)(C)C(=O)O

conformer,shape,ΔE (kcal/mol)
1,C1-O2-C3-C4 -176°; O2-C3-C4-C5 176°; C3-C4-C7-O8 -131°; C4-C7-O9-H21 179°,0.00
2,C1-O2-C3-C4 180°; O2-C3-C4-C5 -61°; C3-C4-C7-O8 1°; C4-C7-O9-H21 -180°,0.27
3,C1-O2-C3-C4 -176°; O2-C3-C4-C5 -176°; C3-C4-C7-O8 140°; C4-C7-O9-H21 6°; hydrogen bond O9-H···O2 1.77 Å,0.31
4,C1-O2-C3-C4 173°; O2-C3-C4-C5 58°; C3-C4-C7-O8 -42°; C4-C7-O9-H21 178°,0.34
5,C1-O2-C3-C4 -180°; O2-C3-C4-C5 -63°; C3-C4-C7-O8 -130°; C4-C7-O9-H21 178°,0.87